Calculated conformers (gas phase, atoms numbered as in the SMILES, hydrogens last, machine-learned potential, ±0.4 kJ/mol):

COC(=O)c1cnccc1S(=O)(=O)c1n[nH]cc1C(F)(F)F

conformer  shape                                                                                               relative energy (kJ/mol)
1          C1-O2-C3-O4 -8°; O2-C3-C5-C6 133°; C9-C10-S11-O12 9°; C10-S11-C14-N15 31°; C17-C18-C19-F20 131°     0.0
2          C1-O2-C3-O4 -2°; O2-C3-C5-C6 47°; C9-C10-S11-O12 -4°; C10-S11-C14-N15 -41°; C17-C18-C19-F20 -127°   0.4
3          C1-O2-C3-O4 2°; O2-C3-C5-C6 -148°; C9-C10-S11-O12 -21°; C10-S11-C14-N15 31°; C17-C18-C19-F20 12°    5.7
4          C1-O2-C3-O4 -2°; O2-C3-C5-C6 49°; C9-C10-S11-O12 -132°; C10-S11-C14-N15 136°; C17-C18-C19-F20 134°  6.3

O=C(OCC(F)(F)F)c1cccc(C2CC2)c1

conformer  shape                                                                                          relative energy (kJ/mol)
1          O1-C2-O3-C4 0°; C2-O3-C4-C5 180°; O3-C4-C5-F6 61°; O1-C2-C9-C10 0°; C12-C13-C14-C15 -35°       0.0
2          O1-C2-O3-C4 3°; C2-O3-C4-C5 107°; O3-C4-C5-F6 -60°; O1-C2-C9-C10 -179°; C12-C13-C14-C15 144°   0.8
3          O1-C2-O3-C4 3°; C2-O3-C4-C5 104°; O3-C4-C5-F6 -180°; O1-C2-C9-C10 -178°; C12-C13-C14-C15 -35°  1.5
4          O1-C2-O3-C4 -3°; C2-O3-C4-C5 -106°; O3-C4-C5-F6 -61°; O1-C2-C9-C10 -2°; C12-C13-C14-C15 -35°   1.7
5          O1-C2-O3-C4 0°; C2-O3-C4-C5 -180°; O3-C4-C5-F6 61°; O1-C2-C9-C10 1°; C12-C13-C14-C15 127°      4.1